Calculated effects of one substituent (isolated molecules, 298.15 K, ±0.5 kcal/mol)

Bond dissociation enthalpy

substituent: molecule | product | bond dissociation enthalpy (kcal/mol)
- vinyl: C=CC(O)CC | C=C[C](O)CC + [H] | 78.9
- ethynyl: C#CC(O)CC | C#C[C](O)CC + [H] | 82.8
- methoxycarbonyl: CCC(O)C(=O)OC | CC[C](O)C(=O)OC + [H] | 83.0
- carbamoyl: CCC(O)C(N)=O | CC[C](O)C(N)=O + [H] | 84.0
- 4-aminophenyl: CCC(O)c1ccc(N)cc1 | CC[C](O)c1ccc(N)cc1 + [H] | 84.8
- cyano: CCC(O)C#N | CC[C](O)C#N + [H] | 85.8
- aminomethyl: CCC(O)CN | CC[C](O)CN + [H] | 93.0
- chloromethyl: CCC(O)CCl | CC[C](O)CCl + [H] | 93.4
- hydroxymethyl: CCC(O)CO | CC[C](O)CO + [H] | 93.6
- fluoromethyl: CCC(O)CF | CC[C](O)CF + [H] | 94.8
- cyanomethyl: CCC(O)CC#N | CC[C](O)CC#N + [H] | 95.9
- acetoxy: CCC(O)OC(C)=O | CC[C](O)OC(C)=O + [H] | 97.5

Deprotonation enthalpy

substituent: molecule | product | deprotonation enthalpy (kcal/mol)
- formyl: CSCOC(=O)C(N)C=O | CSCOC(=O)[C-](N)C=O | 333.0
- nitro: CSCOC(=O)C(N)[N+](=O)[O-] | CSCOC(=O)[C-](N)[N+](=O)[O-] | 336.0
- cyano: CSCOC(=O)C(N)C#N | CSCOC(=O)[C-](N)C#N | 336.3
- methylsulfonyl: CSCOC(=O)C(N)S(C)(=O)=O | CSCOC(=O)[C-](N)S(C)(=O)=O | 346.0
- mercapto: CSCOC(=O)C(N)S | CSCOC(=O)[C-](N)S | 358.3
- acetamido: CSCOC(=O)C(N)NC(C)=O | CSCOC(=O)[C-](N)NC(C)=O | 359.9
- chloro: CSCOC(=O)C(N)Cl | CSCOC(=O)[C-](N)Cl | 361.4
- aminomethyl: CSCOC(=O)C(N)CN | CSCOC(=O)[C-](N)CN | 363.3
- amino: CSCOC(=O)C(N)N | CSCOC(=O)[C-](N)N | 365.6
- methoxy: COC(N)C(=O)OCSC | CO[C-](N)C(=O)OCSC | 365.9
- tert-butyl: CSCOC(=O)C(N)C(C)(C)C | CSCOC(=O)[C-](N)C(C)(C)C | 367.8
- fluoro: CSCOC(=O)C(N)F | CSCOC(=O)[C-](N)F | 368.5

Proton affinity

substituent: molecule | product | proton affinity (kcal/mol)
- trifluoromethyl: Nc1nc(C(F)(F)F)cs1 | Nc1[nH+]c(C(F)(F)F)cs1 | 212.7
- methylsulfonyl: CS(=O)(=O)c1csc(N)n1 | CS(=O)(=O)c1csc(N)[nH+]1 | 215.1
- chloro: Nc1nc(Cl)cs1 | Nc1[nH+]c(Cl)cs1 | 216.7
- carboxy: Nc1nc(C(=O)O)cs1 | Nc1[nH+]c(C(=O)O)cs1 | 220.3
- acetyl: CC(=O)c1csc(N)n1 | CC(=O)c1csc(N)[nH+]1 | 222.9
- amino: Nc1csc(N)n1 | Nc1csc(N)[nH+]1 | 223.4
- methylthio: CSc1csc(N)n1 | CSc1csc(N)[nH+]1 | 224.0
- hydroxymethyl: Nc1nc(CO)cs1 | Nc1[nH+]c(CO)cs1 | 226.2
- isopropyl: CC(C)c1csc(N)n1 | CC(C)c1csc(N)[nH+]1 | 226.7
- acetamido: CC(=O)Nc1csc(N)n1 | CC(=O)Nc1csc(N)[nH+]1 | 226.8
- tert-butyl: CC(C)(C)c1csc(N)n1 | CC(C)(C)c1csc(N)[nH+]1 | 227.4
- aminomethyl: NCc1csc(N)n1 | NCc1csc(N)[nH+]1 | 230.2